Computed conformers (gas phase, atoms numbered as in the SMILES, hydrogens last, ±0.1 kcal/mol):

**COC(=O)c1cc(C[C@@H]2CC[C@@H]3CCC[C@@H]3N2)ccc1SC**

conformer: shape, relative energy (kcal/mol)
1: C1-O2-C3-O4 -2°; O2-C3-C5-C6 -34°; C6-C7-C8-C9 80°; C7-C8-C9-C10 63°; C19-C20-S21-C22 135°; C8 on C9 equatorial; C13 on C12 axial; C15 on C16 equatorial, 0.00
2: C1-O2-C3-O4 -5°; O2-C3-C5-C6 129°; C6-C7-C8-C9 104°; C7-C8-C9-C10 -61°; C19-C20-S21-C22 -90°; C8 on C9 equatorial; C13 on C12 axial; C15 on C16 equatorial, 0.38
3: C1-O2-C3-O4 5°; O2-C3-C5-C6 -130°; C6-C7-C8-C9 99°; C7-C8-C9-C10 -64°; C19-C20-S21-C22 90°; C8 on C9 equatorial; C13 on C12 axial; C15 on C16 equatorial, 0.49
4: C1-O2-C3-O4 0°; O2-C3-C5-C6 -41°; C6-C7-C8-C9 -96°; C7-C8-C9-C10 68°; C19-C20-S21-C22 -99°, 2.28

**COC(=O)c1cc(C[C@@H]2CC[C@H]3CCC[C@@H]3N2)ccc1SC**

1: C1-O2-C3-O4 0°; O2-C3-C5-C6 45°; C6-C7-C8-C9 80°; C7-C8-C9-C10 -178°; C19-C20-S21-C22 99°; C8 on C9 equatorial; C13 on C12 equatorial; C15 on C16 equatorial, 0.00
2: C1-O2-C3-O4 -1°; O2-C3-C5-C6 -44°; C6-C7-C8-C9 103°; C7-C8-C9-C10 -63°; C19-C20-S21-C22 -99°; C8 on C9 equatorial; C13 on C12 equatorial; C15 on C16 equatorial, 1.00
3: C1-O2-C3-O4 5°; O2-C3-C5-C6 -128°; C6-C7-C8-C9 -76°; C7-C8-C9-C10 -65°; C19-C20-S21-C22 90°; C8 on C9 equatorial; C13 on C12 equatorial; C15 on C16 equatorial, 1.50
4: C1-O2-C3-O4 -5°; O2-C3-C5-C6 128°; C6-C7-C8-C9 103°; C7-C8-C9-C10 -63°; C19-C20-S21-C22 -91°; C8 on C9 equatorial; C13 on C12 equatorial; C15 on C16 equatorial, 1.56
5: C1-O2-C3-O4 1°; O2-C3-C5-C6 43°; C6-C7-C8-C9 -101°; C7-C8-C9-C10 55°; C19-C20-S21-C22 99°; C8 on C9 equatorial; C13 on C12 equatorial; C15 on C16 equatorial, 1.81